**Calculated bond dissociation enthalpy by substituent (isolated molecules, 298.15 K, from a machine-learned potential, ±0.02 eV)**

substituent: molecule; product; bond dissociation enthalpy (eV)
ethyl: CCc1nc2ccc(F)cc2[nH]1; CCc1nc2ccc(F)[c]c2[nH]1 + [H]; 5.024
aminomethyl: NCc1nc2ccc(F)cc2[nH]1; NCc1nc2ccc(F)[c]c2[nH]1 + [H]; 5.028
benzyl: Fc1ccc2nc(Cc3ccccc3)[nH]c2c1; Fc1[c]c2[nH]c(Cc3ccccc3)nc2cc1 + [H]; 5.028
methoxycarbonyl: COC(=O)c1nc2ccc(F)cc2[nH]1; COC(=O)c1nc2ccc(F)[c]c2[nH]1 + [H]; 5.049
carboxy: O=C(O)c1nc2ccc(F)cc2[nH]1; O=C(O)c1nc2ccc(F)[c]c2[nH]1 + [H]; 5.067

benzyl: OCC(O)CCc1ccccc1; [O]CC(O)CCc1ccccc1 + [H]; 4.566
vinyl: C=CCC(O)CO; C=CCC(O)C[O] + [H]; 4.607
acetyl: CC(=O)CC(O)CO; CC(=O)CC(O)C[O] + [H]; 4.625
cyano: N#CCC(O)CO; N#CCC(O)C[O] + [H]; 4.630
fluoro: OCC(O)CF; [O]CC(O)CF + [H]; 4.637

benzyl: CC(=O)CC(=O)CCc1ccccc1; [CH2]C(C)=O + O=[C]CCc1ccccc1; 3.370
mercapto: CC(=O)CC(=O)CS; [CH2]C(C)=O + O=[C]CS; 3.383
hydroxymethyl: CC(=O)CC(=O)CCO; [CH2]C(C)=O + O=[C]CCO; 3.394
methoxy: COCC(=O)CC(C)=O; COC[C]=O + [CH2]C(C)=O; 3.400
carbamoyl: CC(=O)CC(=O)CC(N)=O; [CH2]C(C)=O + NC(=O)C[C]=O; 3.419